Computed electron affinities of radicals (gas phase, 298.15 K, ±1.9 kJ/mol)

| radical | anion | electron affinity (kJ/mol) |
| --- | --- | --- |
| C[C](C=O)C(C)(C)C | C[C-](C=O)C(C)(C)C | 158.7 |
| C[C](C=O)C1CCC1 | C[C-](C=O)C1CCC1 | 159.4 |
| C[C](C=O)CC#N | C[C-](C=O)CC#N | 212.9 |
| CC([CH]C#N)C=O | CC(C=O)[CH-]C#N | 191.7 |
| C[C](C=O)CC(N)=O | C[C-](C=O)CC(N)=O | 214.3 |
| CC([CH]C(N)=O)C=O | CC(C=O)[CH-]C(N)=O | 190.4 |
| CC(C=O)CC([NH])=O | CC(C=O)CC([NH-])=O | 308.9 |
| C[C](C=O)CCC#N | C[C-](C=O)CCC#N | 198.9 |
| CC(C=O)C[CH]C#N | CC(C=O)C[CH-]C#N | 165.6 |